**Isomers, calculated (gas phase, 298.15 K)**

**C4H10FNO (±1.4 kJ/mol)**

| isomer | relative enthalpy (kJ/mol) |
| --- | --- |
| COC[C@@H](N)CF | 0 |
| CN(C)COCF | 10 |

**C14H10BrN7OS (±1.4 kJ/mol)**

| isomer | relative enthalpy (kJ/mol) |
| --- | --- |
| O=C(C/N=N/c1ccccn1)c1ncc(Br)c(Sc2c[nH]cn2)n1 | 0 |
| O=C(C/N=N\c1ccccn1)c1ncc(Br)c(Sc2c[nH]cn2)n1 | 36 |

**C12H20BrN3O2S (±1.2 kJ/mol)**

| isomer | relative enthalpy (kJ/mol) |
| --- | --- |
| C[C@@H]1N[C@@H]2CC[C@@](N(C)C)(S(C)(=O)=O)[C@]2(Br)[C@@H]1C#N | 0 |
| C[C@@H]1N[C@@H]2CC[C@](N(C)C)(S(C)(=O)=O)[C@@]2(Br)[C@@H]1C#N | 41 |
| C[C@@H]1N[C@@H]2CC[C@](N(C)C)(S(C)(=O)=O)[C@@]2(Br)[C@H]1C#N | 62 |

**C7H9N5O3 (±3 kJ/mol)**

| isomer | relative enthalpy (kJ/mol) |
| --- | --- |
| OCCn1cnc(COc2nnco2)n1 | 0 |
| COC(=O)c1nnc(NN)nc1C(C)=O | 14 |
| CN(C)c1nc(C(N)=O)cc([N+](=O)[O-])n1 | 37 |
| CCOCc1n[nH]c(Oc2ncno2)n1 | 57 |
| O=C(O)NNc1nc2c(nc1NO)CC2 | 90 |
| CO[C@@H](C=O)[C@@H](NO)c1nnc(C#N)[nH]1 | 147 |

**C7H10N2 (±1.7 kJ/mol)**

| isomer | relative enthalpy (kJ/mol) |
| --- | --- |
| CCc1cnccc1N | 0 |
| CN(N)c1ccccc1 | 130 |
| CC#CC[C@@](C)(N)C#N | 181 |
| C#CC/C=C/C=N/CN | 293 |

**C9H12O4 (±1 kJ/mol)**

| isomer | relative enthalpy (kJ/mol) |
| --- | --- |
| CC(=O)CC(=O)/C=C/[C@@H](O)C(C)=O | 0 |
| CC(=O)CC(=O)/C=C\[C@@H](O)C(C)=O | 10 |